**Calculated reaction energies (gas phase, 298.15 K, from a machine-learned potential, ±0.03 eV)**

| reaction | type | reaction enthalpy (eV) | Gibbs energy of reaction (eV) | log10 K |
| --- | --- | --- | --- | --- |
| CC(=O)C1CCN(C=O)CC1 + hydrogen ([H][H]) → CC(O)C1CCN(C=O)CC1 | hydrogenation of the C=O bond | -0.644 | -0.239 | 4.0 |
| CC(=O)C1CCN(C=O)CC1 + methane (C) → ethane (CC) + O=CC1CCN(C=O)CC1 | exchange of groups with methane | 0.393 | 0.371 | -6.3 |
| Sc1cnco1 + chlorine (ClCl) → Sc1ocnc1Cl + hydrogen chloride (Cl) | chlorination of the aromatic ring | -1.136 | -1.121 | 19.0 |
| Sc1cnco1 + nitric acid (O[N+](=O)[O-]) → O=[N+]([O-])c1ncoc1S + water (O) | nitration of the aromatic ring with nitric acid | -1.126 | -1.051 | 17.8 |
| COCC1CC(=O)NC1=O + chlorine (ClCl) → O=C1CC(COCCl)C(=O)N1 + hydrogen chloride (Cl) | chlorination of a saturated carbon | -1.386 | -1.348 | 22.8 |
| COCC1CC(=O)NC1=O + methane (C) → CC1CC(=O)NC1=O + dimethyl ether (COC) | exchange of groups with methane | 0.271 | 0.193 | -3.3 |